# Electron affinities of radicals (calculated, isolated molecules, 298.15 K, from a machine-learned potential, ±0.02 eV)

radical: anion | electron affinity (eV)
C[N]OC(C)=O: C[N-]OC(C)=O | 1.178
[NH]Cc1ccc[nH]1: [NH-]Cc1ccc[nH]1 | 1.249
CC(=O)N[CH]C(=O)N(C)CN(C)C: CC(=O)N[CH-]C(=O)N(C)CN(C)C | 1.625
[CH2]C(=O)NCC(=O)N(C)CN(C)C: [CH2-]C(=O)NCC(=O)N(C)CN(C)C | 1.708
[CH2]C(=O)ONC: [CH2-]C(=O)ONC | 1.992
[CH2]C(=O)Nc1ccc2cccc(C#N)c2c1: [CH2-]C(=O)Nc1ccc2cccc(C#N)c2c1 | 2.170
NCC1=CC=C[N]1: NCc1ccc[n-]1 | 2.238
[CH2]C(=O)OCC=CC(=O)CC(=O)O: [CH2-]C(=O)OCC=CC(=O)CC(=O)O | 2.400
[NH]c1ccc(C=CC=CC=O)cc1: [NH-]c1ccc(C=CC=CC=O)cc1 | 2.558
CS(=O)(=O)[C]1CCN(C(=O)O)C(=O)C1: CS(=O)(=O)[C-]1CCN(C(=O)O)C(=O)C1 | 2.589
[CH2]S(=O)(=O)C1CCN(C(=O)O)C(=O)C1: [CH2-]S(=O)(=O)C1CCN(C(=O)O)C(=O)C1 | 2.994
CC(=O)[N]c1ccc2cccc(C#N)c2c1: CC(=O)[N-]c1ccc2cccc(C#N)c2c1 | 3.069
CC(=O)[N]CC(=O)N(C)CN(C)C: CC(=O)[N-]CC(=O)N(C)CN(C)C | 3.069
CS(=O)(=O)C1[CH]C(=O)N(C(=O)O)CC1: CS(=O)(=O)C1[CH-]C(=O)N(C(=O)O)CC1 | 3.161
C1CC2=N[N]N=C2CO1: C1Cc2n[n-]nc2CO1 | 3.312
CC(=O)OCC=CC(=O)[CH]C(=O)O: CC(=O)OCC=CC(=O)[CH-]C(=O)O | 3.471
FC1=N[N]N=C1F: Fc1n[n-]nc1F | 3.680
CC(=O)OCC=CC(=O)CC([O])=O: CC(=O)OCC=CC(=O)CC(=O)[O-] | 3.936
CS(=O)(=O)C1CCN(C([O])=O)C(=O)C1: CS(=O)(=O)C1CCN(C(=O)[O-])C(=O)C1 | 4.088